Effects of one substituent (computed, gas phase, 298.15 K, ±2 kJ/mol)

Bond dissociation enthalpy

substituent: molecule | product | bond dissociation enthalpy (kJ/mol)
- vinyl: C=CCNC(=O)OCC=C | C=C[CH]OC(=O)NCC=C + [H] | 345.5
- phenyl: C=CCNC(=O)OCc1ccccc1 | C=CCNC(=O)O[CH]c1ccccc1 + [H] | 361.6
- ethynyl: C#CCOC(=O)NCC=C | C#C[CH]OC(=O)NCC=C + [H] | 363.7
- formyl: C=CCNC(=O)OCC=O | C=CCNC(=O)O[CH]C=O + [H] | 366.6
- cyano: C=CCNC(=O)OCC#N | C=CCNC(=O)O[CH]C#N + [H] | 375.6
- acetyl: C=CCNC(=O)OCC(C)=O | C=CCNC(=O)O[CH]C(C)=O + [H] | 377.9
- methoxycarbonyl: C=CCNC(=O)OCC(=O)OC | C=CCNC(=O)O[CH]C(=O)OC + [H] | 386.4
- carboxy: C=CCNC(=O)OCC(=O)O | C=CCNC(=O)O[CH]C(=O)O + [H] | 387.0
- carbamoyl: C=CCNC(=O)OCC(N)=O | C=CCNC(=O)O[CH]C(N)=O + [H] | 390.1
- methylthio: C=CCNC(=O)OCSC | C=CCNC(=O)O[CH]SC + [H] | 396.6
- cyclopropyl: C=CCNC(=O)OCC1CC1 | C=CCNC(=O)O[CH]C1CC1 + [H] | 403.7
- mercapto: C=CCNC(=O)OCS | C=CCNC(=O)O[CH]S + [H] | 406.0
- amino: C=CCNC(=O)OCN | C=CCNC(=O)O[CH]N + [H] | 406.5
- dimethylamino: C=CCNC(=O)OCN(C)C | C=CCNC(=O)O[CH]N(C)C + [H] | 406.6
- chloro: C=CCNC(=O)OCCl | C=CCNC(=O)O[CH]Cl + [H] | 407.6
- bromo: C=CCNC(=O)OCBr | C=CCNC(=O)O[CH]Br + [H] | 408.4
- methyl: C=CCNC(=O)OCC | C=CCNC(=O)O[CH]C + [H] | 408.6
- ethyl: C=CCNC(=O)OCCC | C=CCNC(=O)O[CH]CC + [H] | 409.9
- hydroxy: C=CCNC(=O)OCO | C=CCNC(=O)O[CH]O + [H] | 410.4
- isopropyl: C=CCNC(=O)OCC(C)C | C=CCNC(=O)O[CH]C(C)C + [H] | 411.2
- benzyl: C=CCNC(=O)OCCc1ccccc1 | C=CCNC(=O)O[CH]Cc1ccccc1 + [H] | 411.5
- tert-butyl: C=CCNC(=O)OCC(C)(C)C | C=CCNC(=O)O[CH]C(C)(C)C + [H] | 412.7
- aminomethyl: C=CCNC(=O)OCCN | C=CCNC(=O)O[CH]CN + [H] | 414.1
- methylsulfonyl: C=CCNC(=O)OCS(C)(=O)=O | C=CCNC(=O)O[CH]S(C)(=O)=O + [H] | 414.2
- H: C=CCNC(=O)OC | [CH2]OC(=O)NCC=C + [H] | 414.4
- methoxy: C=CCNC(=O)OCOC | C=CCNC(=O)O[CH]OC + [H] | 415.0
- trifluoromethyl: C=CCNC(=O)OCC(F)(F)F | C=CCNC(=O)O[CH]C(F)(F)F + [H] | 415.4
- nitro: C=CCNC(=O)OC[N+](=O)[O-] | C=CCNC(=O)O[CH][N+](=O)[O-] + [H] | 416.5
- hydroxymethyl: C=CCNC(=O)OCCO | C=CCNC(=O)O[CH]CO + [H] | 417.7
- acetoxy: C=CCNC(=O)OCOC(C)=O | C=CCNC(=O)O[CH]OC(C)=O + [H] | 423.5
- fluoro: C=CCNC(=O)OCF | C=CCNC(=O)O[CH]F + [H] | 426.3

substituent: molecule | product | bond dissociation enthalpy (kJ/mol)
- H: C#CC(C)OC(C)=O | C#CC(C)OC([CH2])=O + [H] | 412.4
- 2-oxopropyl: C#CC(CCC(C)=O)OC(C)=O | C#CC(CCC(C)=O)OC([CH2])=O + [H] | 412.4
- 4-aminophenyl: C#CC(Cc1ccc(N)cc1)OC(C)=O | C#CC(Cc1ccc(N)cc1)OC([CH2])=O + [H] | 412.7
- acetoxy: C#CC(COC(C)=O)OC(C)=O | C#CC(COC(C)=O)OC([CH2])=O + [H] | 412.9
- phenyl: C#CC(Cc1ccccc1)OC(C)=O | C#CC(Cc1ccccc1)OC([CH2])=O + [H] | 413.8
- 2-thienyl: C#CC(Cc1cccs1)OC(C)=O | C#CC(Cc1cccs1)OC([CH2])=O + [H] | 414.0
- methylsulfonyl: C#CC(CS(C)(=O)=O)OC(C)=O | C#CC(CS(C)(=O)=O)OC([CH2])=O + [H] | 416.4

Proton affinity

substituent: molecule | product | proton affinity (kJ/mol)
- trifluoromethyl: FC(F)(F)C1CN(C2CC2)CCO1 | FC(F)(F)C1C[NH+](C2CC2)CCO1 | 912.4
- cyano: N#CC1CN(C2CC2)CCO1 | N#CC1C[NH+](C2CC2)CCO1 | 917.3
- nitro: O=[N+]([O-])C1CN(C2CC2)CCO1 | O=[N+]([O-])C1C[NH+](C2CC2)CCO1 | 917.4
- mercapto: SC1CN(C2CC2)CCO1 | SC1C[NH+](C2CC2)CCO1 | 931.0
- methylsulfonyl: CS(=O)(=O)C1CN(C2CC2)CCO1 | CS(=O)(=O)C1C[NH+](C2CC2)CCO1 | 932.3
- fluoro: FC1CN(C2CC2)CCO1 | FC1C[NH+](C2CC2)CCO1 | 933.7
- chloro: ClC1CN(C2CC2)CCO1 | ClC1C[NH+](C2CC2)CCO1 | 936.5
- acetyl: CC(=O)C1CN(C2CC2)CCO1 | CC(=O)C1C[NH+](C2CC2)CCO1 | 939.5
- H: C1CN(C2CC2)CCO1 | C1C[NH+](C2CC2)CCO1 | 943.6
- formyl: O=CC1CN(C2CC2)CCO1 | O=CC1C[NH+](C2CC2)CCO1 | 946.3
- bromo: BrC1CN(C2CC2)CCO1 | BrC1C[NH+](C2CC2)CCO1 | 947.4
- vinyl: C=CC1CN(C2CC2)CCO1 | C=CC1C[NH+](C2CC2)CCO1 | 947.5
- methyl: CC1CN(C2CC2)CCO1 | CC1C[NH+](C2CC2)CCO1 | 949.6
- ethynyl: C#CC1CN(C2CC2)CCO1 | C#CC1C[NH+](C2CC2)CCO1 | 949.7
- phenyl: c1ccc(C2CN(C3CC3)CCO2)cc1 | c1ccc(C2C[NH+](C3CC3)CCO2)cc1 | 950.7
- carboxy: O=C(O)C1CN(C2CC2)CCO1 | O=C(O)C1C[NH+](C2CC2)CCO1 | 951.3
- ethyl: CCC1CN(C2CC2)CCO1 | CCC1C[NH+](C2CC2)CCO1 | 952.3
- cyclopropyl: C1CN(C2CC2)CC(C2CC2)O1 | C1C[NH+](C2CC2)CC(C2CC2)O1 | 953.6
- amino: NC1CN(C2CC2)CCO1 | NC1C[NH+](C2CC2)CCO1 | 954.4
- acetoxy: CC(=O)OC1CN(C2CC2)CCO1 | CC(=O)OC1C[NH+](C2CC2)CCO1 | 954.6
- isopropyl: CC(C)C1CN(C2CC2)CCO1 | CC(C)C1C[NH+](C2CC2)CCO1 | 955.0
- hydroxy: OC1CN(C2CC2)CCO1 | OC1C[NH+](C2CC2)CCO1 | 955.3
- methylthio: CSC1CN(C2CC2)CCO1 | CSC1C[NH+](C2CC2)CCO1 | 956.5
- tert-butyl: CC(C)(C)C1CN(C2CC2)CCO1 | CC(C)(C)C1C[NH+](C2CC2)CCO1 | 956.8
- hydroxymethyl: OCC1CN(C2CC2)CCO1 | OCC1C[NH+](C2CC2)CCO1 | 957.8
- benzyl: c1ccc(CC2CN(C3CC3)CCO2)cc1 | c1ccc(CC2C[NH+](C3CC3)CCO2)cc1 | 962.0
- dimethylamino: CN(C)C1CN(C2CC2)CCO1 | CN(C)C1C[NH+](C2CC2)CCO1 | 965.7
- aminomethyl: NCC1CN(C2CC2)CCO1 | NCC1C[NH+](C2CC2)CCO1 | 965.7
- methoxy: COC1CN(C2CC2)CCO1 | COC1C[NH+](C2CC2)CCO1 | 967.0
- carbamoyl: NC(=O)C1CN(C2CC2)CCO1 | NC(=O)C1C[NH+](C2CC2)CCO1 | 969.4
- methoxycarbonyl: COC(=O)C1CN(C2CC2)CCO1 | COC(=O)C1C[NH+](C2CC2)CCO1 | 970.5
- acetamido: CC(=O)NC1CN(C2CC2)CCO1 | CC(=O)NC1C[NH+](C2CC2)CCO1 | 994.1